## Calculated geometry of CC(=O)N[C@H]1CCN[C@H](/N=C\c2nnc[nH]2)C1, C10H16N6O (isolated molecules, Å, at the energy minimum)

Rotational constants (GHz): 0.557, 0.449, 0.279

33
CC(=O)N[C@H]1CCN[C@H](/N=C\c2nnc[nH]2)C1 C10H16N6O
H 1.6886 1.3109 -2.5662
H -3.5041 0.0253 2.7622
C -1.4590 2.0845 -0.7644
C 1.6034 0.2341 -2.7157
H 2.2190 -0.0261 -3.5751
N -4.1614 0.2307 0.7582
N 0.2106 -0.0429 -3.0530
N -3.5754 0.8394 -0.3385
H 2.1629 -1.5607 -1.6381
C 1.6651 -1.2553 3.3154
N -0.6837 1.5996 -1.6452
C 2.1174 -0.4806 -1.4586
C -0.6899 0.1632 -1.9246
O 0.4014 0.4825 2.2755
C -0.2353 -0.6394 -0.6979
H 2.3840 -2.0249 3.0444
C 1.1676 -0.4681 2.1321
H 2.2023 -1.6676 0.8575
C -3.3459 0.3948 1.7651
H 0.8116 -1.7185 3.8059
H 2.1212 -0.5662 4.0216
H -1.3681 1.1800 1.8922
H 1.1615 0.8651 -0.0920
H -0.9199 -0.5272 0.1379
H 3.1263 -0.1367 -1.2212
H 0.1113 -0.9961 -3.3792
H -1.3908 3.1546 -0.5837
C -2.4373 1.3442 0.0664
H -0.2211 -1.6988 -0.9696
N -2.2519 1.1137 1.3968
N 1.6098 -0.8589 0.9199
C 1.1703 -0.2051 -0.3025
H -1.6905 -0.1493 -2.2255